A distorted molecule, calculated positions (Å) and forces (eV/Å, ±0.009). Atoms in the order of the SMILES, hydrogens last

C/C=C/C=C\C=C\C1CC1

Energy above the relaxed shape: 1.410 eV

{"atoms": ["C", "C", "C", "C", "C", "C", "C", "C", "C", "C", "H", "H", "H", "H", "H", "H", "H", "H", "H", "H", "H", "H", "H", "H"],
 "positions": [[-0.192, 0.597, 4.389], [0.578, -0.305, 3.483], [0.559, -0.205, 2.201], [1.241, -1.155, 1.321], [1.335, -1.229, -0.022], [0.535, -0.272, -0.86], [0.633, -0.343, -2.253], [-0.118, 0.544, -3.171], [-1.359, 1.24, -2.664], [-1.497, 0.125, -3.649], [-0.851, -0.069, 5.117], [-0.857, 1.293, 3.868], [0.468, 1.157, 5.166], [1.199, -1.029, 3.961], [-0.06, 0.429, 1.753], [1.959, -1.901, 1.803], [1.948, -1.859, -0.509], [-0.084, 0.49, -0.484], [1.277, -1.062, -2.685], [0.456, 0.978, -3.944], [-1.684, 1.141, -1.685], [-1.564, 2.237, -3.103], [-1.96, -0.893, -3.203], [-1.761, 0.221, -4.656]],
 "forces": [[-0.48, -0.68, 3.063], [-0.053, 0.742, 3.186], [1.862, -3.266, -2.267], [2.556, -1.69, 0.823], [-4.045, 4.522, 1.188], [1.955, -2.102, -3.234], [-0.9, 1.018, 2.765], [-0.887, -1.01, 0.959], [0.435, 1.795, -3.073], [-0.919, -3.582, 2.764], [1.054, 1.273, -1.543], [0.274, -0.117, 0.113], [-0.901, -0.725, -1.573], [0.34, -0.492, 0.239], [-2.403, 2.88, -1.746], [-1.198, 1.058, -0.085], [1.92, -2.262, -1.42], [-0.543, 0.588, 0.873], [0.594, -0.705, -0.408], [0.481, 0.746, -0.506], [-0.428, -0.452, 1.509], [0.26, -0.612, 0.533], [1.352, 2.383, -0.986], [-0.324, 0.692, -1.175]]}